**Conformers of N#CCC(=O)Oc1noc(O)c1O (calculated, gas phase, atoms numbered as in the SMILES, hydrogens last, ±0.4 kJ/mol)**

conformer: shape | relative energy (kJ/mol)
1: C2-C3-C4-O5 -6°; C3-C4-O6-C7 176°; C4-O6-C7-N8 -140°; O9-C10-O11-H16 -180°; C10-C12-O13-H17 135°; hydrogen bond O13-H···O5 1.99 Å | 0.00
2: C2-C3-C4-O5 128°; C3-C4-O6-C7 -176°; C4-O6-C7-N8 140°; O9-C10-O11-H16 179°; C10-C12-O13-H17 -135°; hydrogen bond O13-H···O5 1.99 Å | 3.44
3: C2-C3-C4-O5 132°; C3-C4-O6-C7 -177°; C4-O6-C7-N8 137°; O9-C10-O11-H16 3°; C10-C12-O13-H17 -131°; hydrogen bond O13-H···O5 2.03 Å | 7.93
4: C2-C3-C4-O5 -1°; C3-C4-O6-C7 180°; C4-O6-C7-N8 -180°; O9-C10-O11-H16 0°; C10-C12-O13-H17 180°; hydrogen bond O13-H···O5 1.77 Å | 12.54